**Calculated bond dissociation enthalpies of CN(C)c1cccc(Cc2ccccc2)c1 (isolated molecules, 298.15 K, machine-learned potential, ±3 kJ/mol)**

bond: radicals formed; bond dissociation enthalpy (kJ/mol)
C-N: [CH3] + C[N]c1cccc(Cc2ccccc2)c1; 292
C-N: C[N]C + [c]1cccc(Cc2ccccc2)c1; 395
C-C: CN(C)c1c[c]ccc1 + [CH2]c1ccccc1; 378
C-C: [CH2]c1cccc(N(C)C)c1 + [c]1ccccc1; 381
C-H: [CH2]N(C)c1cccc(Cc2ccccc2)c1 + [H]; 377
C-H: CN(C)c1[c]ccc(Cc2ccccc2)c1 + [H]; 466
C-H: CN(C)c1c[c]cc(Cc2ccccc2)c1 + [H]; 469
C-H: CN(C)c1cc[c]c(Cc2ccccc2)c1 + [H]; 475
C-H: CN(C)c1cccc([CH]c2ccccc2)c1 + [H]; 348
C-H: CN(C)c1cccc(Cc2[c]cccc2)c1 + [H]; 471
C-H: CN(C)c1cccc(Cc2c[c]ccc2)c1 + [H]; 470
C-H: CN(C)c1cccc(Cc2cc[c]cc2)c1 + [H]; 472
C-H: CN(C)c1[c]c(Cc2ccccc2)ccc1 + [H]; 466